# Geometry (computed, isolated molecules, Å, at the energy minimum)

36
C11H17F3N2O3
H -0.2952 -1.9438 -2.1865
H -2.0959 -0.3281 -2.1412
H 0.4155 0.6940 2.8394
C 0.1439 -1.2187 1.1814
H -0.3020 1.2462 -0.0865
H 0.5003 -1.8113 2.0254
H 1.6803 2.1211 -2.3031
O -0.3758 0.1736 -3.6870
C 0.6664 0.7747 -0.2701
F -4.5078 -1.0109 -1.6646
H -1.9698 -0.1696 -0.3720
H -0.6300 -2.9138 0.0936
H 1.1802 2.2791 4.2048
H 1.6054 -0.5624 -1.6328
H 1.3974 1.5731 -0.3847
C 2.0889 2.4559 3.6334
O -2.6146 -2.0099 -1.0510
H 1.0441 -2.5281 -0.2593
C -3.8924 -1.7743 -0.7558
F -4.0399 -1.1481 0.4245
H -0.8510 -0.8483 1.4492
C 1.0768 -0.0407 0.9550
N 1.1320 0.7903 2.1429
H 2.1751 3.5157 3.4083
O 3.0260 1.8428 1.5196
C -0.3606 -1.2982 -1.3105
C 0.6073 -0.1237 -1.5089
C 2.1350 1.6837 2.3391
C 0.3484 0.6186 -2.8155
N 1.0005 1.8005 -2.9646
H 2.9498 2.1720 4.2351
F -4.5291 -2.9304 -0.6833
H 2.0895 -0.4136 0.7777
C 0.0614 -2.0893 -0.0693
C -1.8021 -0.8284 -1.2231
H 0.9421 2.2503 -3.8598

Structure: CC(=O)N[C@H]1CC[C@@H](COC(F)(F)F)[C@@H](C(N)=O)C1

30
C9H14N4OS2
H 0.3081 0.1062 2.9174
C 0.1906 2.3918 1.6362
C -1.2597 -1.0466 1.8773
H -0.3638 -0.4656 -0.7334
H 0.2328 4.0960 0.3715
C 0.8488 -2.1862 -1.0593
N -0.1853 -0.6774 -3.3032
N -0.6709 0.0431 -4.3460
H -0.4486 4.3875 1.9650
N -0.5640 1.2757 1.4647
H -1.8675 -2.1862 0.0856
H -1.3090 -1.6087 2.8073
H 1.4054 -2.9321 -0.4881
S 2.1230 -1.3793 -2.0669
C 1.1266 -0.5933 -3.2404
C 0.1046 -1.2475 -0.1315
H -0.5796 -2.9278 1.0254
O 1.2915 2.3521 2.1593
H -1.4711 1.3596 1.0445
C -0.1011 -0.0269 1.9182
C 0.9484 -0.6015 0.9621
S 1.7499 0.3933 -4.4848
H -1.4173 3.5551 0.7319
C -0.4164 3.6810 1.1392
N 0.1829 0.6572 -5.0606
C -0.9780 -1.9721 0.6756
H -2.2167 -0.5343 1.7733
H 1.6407 0.1624 0.6168
H 0.1725 -2.7007 -1.7396
H 1.5230 -1.3747 1.4825

Structure: CC(=O)N[C@H]1CC[C@H](CSc2nnns2)C1

45
C15H24N4O2
C 1.6517 0.9165 -1.8638
H 0.3317 0.1365 -3.9762
H 0.5787 -2.1337 0.6168
N -0.2887 0.2335 -3.1930
C 1.0688 -0.1018 1.0844
H -4.0637 -2.2159 1.6449
H -0.1240 1.3501 2.1232
H -2.6627 0.9759 -5.0704
H 2.4217 0.1573 -2.0283
C 2.1603 0.8980 0.6866
H 2.9389 2.2075 -0.7795
H 1.8344 1.1241 3.4919
N -0.7916 -0.9435 3.2733
C 0.9940 -1.2691 0.0952
H 3.2602 0.5605 2.9411
N 2.3508 1.9025 1.7411
C 0.1810 -1.0737 -1.1861
C 0.2562 0.3043 -1.8447
H 3.0781 0.3011 0.5486
H 1.7080 1.6271 -2.6906
C 1.9747 1.7082 -0.6011
H -0.7778 0.9413 0.5505
C -1.5594 -1.8527 3.8776
H 2.0208 -1.5441 -0.1621
C -1.1915 -0.4803 2.0806
H 1.4192 -0.5437 2.0210
H -2.7091 -0.7778 -4.9576
C -0.2885 0.5255 1.4270
H 3.1106 2.5160 1.4736
H -0.8723 -1.2849 -1.0022
O 0.9683 2.6935 -0.4472
H -0.3935 0.9978 -1.3190
H -1.2391 0.0292 -5.5413
H 0.5198 -1.8132 -1.9169
O -2.4311 0.2100 -2.4814
C -1.6274 0.1784 -3.4010
H -2.6458 -0.5109 0.4984
C -2.0693 0.0935 -4.8411
H -3.3187 -3.0823 3.8761
H 1.0022 2.9641 0.4785
C -3.1503 -1.8625 2.1024
C -2.7411 -2.3452 3.3381
H -1.2109 -2.2021 4.8413
C -2.3642 -0.9143 1.4626
N 2.6910 1.3990 3.0287

Structure: CC(=O)N[C@H]1CC[C@H](Cc2ccccn2)[C@H](NN)[C@H](O)C1